# Calculated proton affinities of CN(C)N1CCN(C(C)(C)C)CC1 (isolated molecules, 298.15 K, from a machine-learned potential, ±0.02 eV)

ion formed	atom	proton affinity (eV)
CN(C)N1CC[NH+](C(C)(C)C)CC1	N	10.283
CN(C)[NH+]1CCN(C(C)(C)C)CC1	N	10.072
C[NH+](C)N1CCN(C(C)(C)C)CC1	N	9.971